# Conformers (computed, gas phase, atoms numbered as in the SMILES, hydrogens last, ±0.1 kcal/mol)

## CO[C@H]1NCCC[C@]1(C(F)F)[C@H](O)C(C)C

conformer	shape	energy above the lowest (kcal/mol)
1	C1-O2-C3-N4 68°; C7-C8-C9-F10 -179°; C7-C8-C12-O13 -160°; C8-C12-O13-H30 -175°; C8-C12-C14-C15 92°; O2 on C3 axial; C9 on C8 equatorial; C12 on C8 axial	0.00
2	C1-O2-C3-N4 68°; C7-C8-C9-F10 -33°; C7-C8-C12-O13 59°; C8-C12-O13-H30 68°; C8-C12-C14-C15 132°; O2 on C3 equatorial; C9 on C8 axial; C12 on C8 equatorial	0.76
3	C1-O2-C3-N4 66°; C7-C8-C9-F10 -90°; C7-C8-C12-O13 164°; C8-C12-O13-H30 -76°; C8-C12-C14-C15 70°; O2 on C3 axial; C9 on C8 equatorial; C12 on C8 axial	0.89
4	C1-O2-C3-N4 110°; C7-C8-C9-F10 -41°; C7-C8-C12-O13 -166°; C8-C12-O13-H30 -47°; C8-C12-C14-C15 88°; O2 on C3 equatorial; C9 on C8 axial; C12 on C8 equatorial	0.98
5	C1-O2-C3-N4 97°; C7-C8-C9-F10 -159°; C7-C8-C12-O13 -153°; C8-C12-O13-H30 -41°; C8-C12-C14-C15 178°; O2 on C3 equatorial; C9 on C8 axial; C12 on C8 equatorial; hydrogen bond O13-H···O2 2.11 Å	1.84

## CO[C@H]1NCCC[C@@]1(C(F)F)[C@H](O)C(C)C

conformer	shape	energy above the lowest (kcal/mol)
1	C1-O2-C3-N4 59°; C7-C8-C9-F10 -72°; C7-C8-C12-O13 155°; C8-C12-O13-H30 -65°; C8-C12-C14-C15 73°; O2 on C3 axial; C9 on C8 axial; C12 on C8 equatorial; hydrogen bond O13-H···O2 2.00 Å	0.00
2	C1-O2-C3-N4 68°; C7-C8-C9-F10 -69°; C7-C8-C12-O13 53°; C8-C12-O13-H30 170°; C8-C12-C14-C15 -172°; O2 on C3 equatorial; C9 on C8 equatorial; C12 on C8 axial; hydrogen bond N4-H···O13 2.15 Å	0.23
3	C1-O2-C3-N4 74°; C7-C8-C9-F10 177°; C7-C8-C12-O13 94°; C8-C12-O13-H30 68°; C8-C12-C14-C15 -64°; O2 on C3 equatorial; C9 on C8 equatorial; C12 on C8 axial; hydrogen bond N4-H···O13 2.15 Å; hydrogen bond O13-H···O2 1.99 Å	0.87
4	C1-O2-C3-N4 64°; C7-C8-C9-F10 -80°; C7-C8-C12-O13 46°; C8-C12-O13-H30 54°; C8-C12-C14-C15 -75°; O2 on C3 axial; C9 on C8 axial; C12 on C8 equatorial; hydrogen bond O13-H···O2 1.81 Å	1.91
5	C1-O2-C3-N4 62°; C7-C8-C9-F10 -69°; C7-C8-C12-O13 -46°; C8-C12-O13-H30 68°; C8-C12-C14-C15 -175°; O2 on C3 axial; C9 on C8 axial; C12 on C8 equatorial	3.16